**Enthalpies of isomers, computed (isolated molecules, 298.15 K)**

C11H12N2 (±2 kJ/mol):

| isomer | enthalpy above the lowest of these (kJ/mol) |
| --- | --- |
| CC(C)c1cccc2nnccc12 | 0 |
| Cc1ccc(N2C=CNC=C2)cc1 | 47 |

C9H11NOS (±0.9 kJ/mol):

| isomer | enthalpy above the lowest of these (kJ/mol) |
| --- | --- |
| CC/C=N/C(=O)Cc1cccs1 | 0 |
| CC/C=N\C(=O)Cc1cccs1 | 2 |

C12H17ClN4O4S2 (±1.4 kJ/mol):

| isomer | enthalpy above the lowest of these (kJ/mol) |
| --- | --- |
| CC(C)[C@H]1O[C@H](C)[C@]1(SCc1nsc(O)n1)C(=N\O)/C(Cl)=N\O | 20 |
| CC(C)[C@H]1O[C@H](C)[C@]1(SCc1nsc(O)n1)C(=N\O)/C(Cl)=N/O | 11 |
| CC(C)[C@H]1O[C@H](C)[C@@]1(SCc1nsc(O)n1)C(=N/O)/C(Cl)=N/O | 7 |
| CC(C)[C@H]1O[C@H](C)[C@]1(SCc1nsc(O)n1)C(=N/O)/C(Cl)=N/O | 0 |

C12H11NOS (±1 kJ/mol):

| isomer | enthalpy above the lowest of these (kJ/mol) |
| --- | --- |
| C=C[C@H](O/C=C\S)c1ccc(C#N)cc1 | 0 |
| C=C[C@H](O/C=C/S)c1ccc(C#N)cc1 | 6 |

C18H17NS (±1.3 kJ/mol):

| isomer | enthalpy above the lowest of these (kJ/mol) |
| --- | --- |
| C(#C[C@H]1CS[C@H]2CNC[C@@H]12)c1cccc2ccccc12 | 0 |
| C(#C[C@H]1CS[C@@H]2CNC[C@H]12)c1cccc2ccccc12 | 1 |
| C(#C[C@H]1CS[C@@H]2CNC[C@@H]12)c1cccc2ccccc12 | 39 |
| C(#C[C@H]1CS[C@H]2CNC[C@H]12)c1cccc2ccccc12 | 44 |

C15H20BrN5O (±1.3 kJ/mol):

| isomer | enthalpy above the lowest of these (kJ/mol) |
| --- | --- |
| CN(c1cncnn1)[C@H]1CC[C@@H](Br)[C@H]1Cc1ccn(CO)c1 | 2 |
| CN(c1cncnn1)[C@H]1CC[C@@H](Br)[C@@H]1Cc1ccn(CO)c1 | 0 |
| CN(c1cncnn1)[C@H]1CC[C@H](Br)[C@H]1Cc1ccn(CO)c1 | 2 |
| CN(c1cncnn1)[C@H]1CC[C@H](Br)[C@@H]1Cc1ccn(CO)c1 | 9 |